Bond strengths, computed (gas phase, 298.15 K, machine-learned potential, ±0.02 eV)

NC1Cc2conc2C1:

bond: radicals formed | bond dissociation enthalpy (eV)
C-H: NC1Cc2[c]onc2C1 + hydrogen atom, [H] | 5.126
N-H: [NH]C1Cc2conc2C1 + hydrogen atom, [H] | 4.367
C-H: NC1[CH]c2nocc2C1 + hydrogen atom, [H] | 3.956
C-H: N[C]1Cc2conc2C1 + hydrogen atom, [H] | 3.916
C-H: NC1[CH]c2conc2C1 + hydrogen atom, [H] | 3.882
C-N: amino radical, [NH2] + [CH]1Cc2conc2C1 | 3.663

CP(C)C1CCCCN1:

C-H: CP(C)C1CC[CH]CN1 + hydrogen atom, [H] | 4.341
C-H: CP(C)C1[CH]CCCN1 + hydrogen atom, [H] | 4.319
C-H: CP(C)C1C[CH]CCN1 + hydrogen atom, [H] | 4.275
C-H: [CH2]P(C)C1CCCCN1 + hydrogen atom, [H] | 4.252
N-H: CP(C)C1CCCC[N]1 + hydrogen atom, [H] | 4.091
C-H: CP(C)C1CCC[CH]N1 + hydrogen atom, [H] | 3.994
C-H: CP(C)[C]1CCCCN1 + hydrogen atom, [H] | 3.761
C-P: methyl radical, [CH3] + C[P]C1CCCCN1 | 3.228
C-P: C[P]C + [CH]1CCCCN1 | 2.779

CCS(=O)(=O)NCN:

N-H: CCS(=O)(=O)NC[NH] + hydrogen atom, [H] | 4.487
C-H: [CH2]CS(=O)(=O)NCN + hydrogen atom, [H] | 4.432
N-H: CCS(=O)(=O)[N]CN + hydrogen atom, [H] | 4.416
C-H: C[CH]S(=O)(=O)NCN + hydrogen atom, [H] | 4.341
C-C: methyl radical, [CH3] + [CH2]S(=O)(=O)NCN | 4.112
C-H: CCS(=O)(=O)N[CH]N + hydrogen atom, [H] | 4.022
C-N: [CH2]NS(=O)(=O)CC + amino radical, [NH2] | 3.704
C-N: CCS([NH])(=O)=O + [CH2]N | 3.704
N-S: CC[S](=O)=O + [NH]CN | 3.281
C-S: ethyl radical, [CH2]C + NCN[S](=O)=O | 3.253

Nc1cocc1F:

C-F: Nc1[c]coc1 + fluorine atom, [F] | 5.510
C-H: Nc1co[c]c1F + hydrogen atom, [H] | 5.264
C-H: Nc1[c]occ1F + hydrogen atom, [H] | 5.228
C-N: amino radical, [NH2] + Fc1[c]coc1 | 4.690
N-H: [NH]c1cocc1F + hydrogen atom, [H] | 3.799